Calculated conformers (isolated molecules, atoms numbered as in the SMILES, hydrogens last, machine-learned potential, ±0.1 kcal/mol)

O=[N+]([O-])[C@H]1CC[C@H](S)C[C@@H]1C(F)(F)F

conformer: shape, relative energy (kcal/mol)
1: O1-N2-C4-C5 108°; C6-C7-S8-H21 -62°; C9-C10-C11-F12 -61°; N2 on C4 equatorial; S8 on C7 equatorial; C11 on C10 equatorial, 0.00
2: O1-N2-C4-C5 -70°; C6-C7-S8-H21 179°; C9-C10-C11-F12 179°; N2 on C4 equatorial; S8 on C7 equatorial; C11 on C10 equatorial, 0.18
3: O1-N2-C4-C5 -70°; C6-C7-S8-H21 59°; C9-C10-C11-F12 179°; N2 on C4 equatorial; S8 on C7 equatorial; C11 on C10 equatorial, 0.34
4: O1-N2-C4-C5 -85°; C6-C7-S8-H21 66°; C9-C10-C11-F12 64°, 3.89
5: O1-N2-C4-C5 -86°; C6-C7-S8-H21 -65°; C9-C10-C11-F12 -175°, 4.50

O=[N+]([O-])[C@H]1CC[C@H](c2ccccc2)[C@H](CO)C1

1: O1-N2-C4-C5 -58°; C6-C7-C8-C9 142°; C7-C14-C15-O16 -64°; C14-C15-O16-H32 -176°; N2 on C4 equatorial; C8 on C7 equatorial; C15 on C14 axial, 0.00
2: O1-N2-C4-C5 -156°; C6-C7-C8-C9 -39°; C7-C14-C15-O16 -65°; C14-C15-O16-H32 -177°; N2 on C4 equatorial; C8 on C7 equatorial; C15 on C14 axial, 0.89
3: O1-N2-C4-C5 3°; C6-C7-C8-C9 130°; C7-C14-C15-O16 -80°; C14-C15-O16-H32 69°; N2 on C4 axial; C8 on C7 axial; C15 on C14 equatorial, 2.23
4: O1-N2-C4-C5 -57°; C6-C7-C8-C9 166°; C7-C14-C15-O16 57°; C14-C15-O16-H32 39°; N2 on C4 equatorial; C8 on C7 equatorial; C15 on C14 axial, 3.04
5: O1-N2-C4-C5 0°; C6-C7-C8-C9 -53°; C7-C14-C15-O16 166°; C14-C15-O16-H32 76°; N2 on C4 axial; C8 on C7 axial; C15 on C14 equatorial, 3.86

O=[N+]([O-])[C@H]1CC[C@H](c2ccccc2)[C@@H](CO)C1

1: O1-N2-C4-C5 -58°; C6-C7-C8-C9 -61°; C7-C14-C15-O16 60°; C14-C15-O16-H32 -178°; N2 on C4 equatorial; C8 on C7 equatorial; C15 on C14 equatorial, 0.00
2: O1-N2-C4-C5 120°; C6-C7-C8-C9 -60°; C7-C14-C15-O16 -79°; C14-C15-O16-H32 63°; N2 on C4 equatorial; C8 on C7 equatorial; C15 on C14 equatorial, 0.52
3: O1-N2-C4-C5 -60°; C6-C7-C8-C9 114°; C7-C14-C15-O16 -57°; C14-C15-O16-H32 -43°; N2 on C4 equatorial; C8 on C7 equatorial; C15 on C14 equatorial, 2.99
4: O1-N2-C4-C5 -167°; C6-C7-C8-C9 1°; C7-C14-C15-O16 -177°; C14-C15-O16-H32 -84°; N2 on C4 axial; C8 on C7 axial; C15 on C14 axial; hydrogen bond O16-H···O1 2.11 Å, 3.64
5: O1-N2-C4-C5 8°; C6-C7-C8-C9 -2°; C7-C14-C15-O16 -66°; C14-C15-O16-H32 177°; N2 on C4 axial; C8 on C7 axial; C15 on C14 axial, 4.71

O=[N+]([O-])[C@H]1CC[C@@H](c2ccccc2)[C@H](CO)C1

1: O1-N2-C4-C5 52°; C6-C7-C8-C9 58°; C7-C14-C15-O16 -60°; C14-C15-O16-H32 178°; N2 on C4 axial; C8 on C7 equatorial; C15 on C14 equatorial, 0.00
2: O1-N2-C4-C5 -130°; C6-C7-C8-C9 -116°; C7-C14-C15-O16 -179°; C14-C15-O16-H32 -67°; N2 on C4 axial; C8 on C7 equatorial; C15 on C14 equatorial, 1.00
3: O1-N2-C4-C5 -173°; C6-C7-C8-C9 -115°; C7-C14-C15-O16 173°; C14-C15-O16-H32 68°; N2 on C4 axial; C8 on C7 equatorial; C15 on C14 equatorial, 2.14
4: O1-N2-C4-C5 52°; C6-C7-C8-C9 -113°; C7-C14-C15-O16 58°; C14-C15-O16-H32 43°; N2 on C4 axial; C8 on C7 equatorial; C15 on C14 equatorial, 3.18
5: O1-N2-C4-C5 44°; C6-C7-C8-C9 -114°; C7-C14-C15-O16 76°; C14-C15-O16-H32 -173°; N2 on C4 axial; C8 on C7 equatorial; C15 on C14 equatorial, 4.08

O=[N+]([O-])[C@H]1CC[C@@H](c2ccccc2)[C@@H](CO)C1

1: O1-N2-C4-C5 -62°; C6-C7-C8-C9 67°; C7-C14-C15-O16 -54°; C14-C15-O16-H32 83°; N2 on C4 equatorial; C8 on C7 axial; C15 on C14 equatorial, 0.00
2: O1-N2-C4-C5 -58°; C6-C7-C8-C9 -119°; C7-C14-C15-O16 80°; C14-C15-O16-H32 -66°; N2 on C4 equatorial; C8 on C7 axial; C15 on C14 equatorial, 0.58
3: O1-N2-C4-C5 118°; C6-C7-C8-C9 -115°; C7-C14-C15-O16 -172°; C14-C15-O16-H32 70°; N2 on C4 equatorial; C8 on C7 axial; C15 on C14 equatorial, 1.28
4: O1-N2-C4-C5 -66°; C6-C7-C8-C9 51°; C7-C14-C15-O16 -168°; C14-C15-O16-H32 -174°, 3.79
5: O1-N2-C4-C5 -65°; C6-C7-C8-C9 -116°; C7-C14-C15-O16 74°; C14-C15-O16-H32 73°; N2 on C4 equatorial; C8 on C7 axial; C15 on C14 equatorial, 3.80

O[C@H]1CC[C@H](C(F)(F)F)C[C@@H]1O

1: H13-O1-C2-C3 -172°; C4-C5-C6-F7 177°; C10-C11-O12-H23 68°; O1 on C2 equatorial; C6 on C5 equatorial; O12 on C11 equatorial, 0.00
2: H13-O1-C2-C3 69°; C4-C5-C6-F7 -62°; C10-C11-O12-H23 -171°; O1 on C2 equatorial; C6 on C5 equatorial; O12 on C11 equatorial, 0.04
3: H13-O1-C2-C3 157°; C4-C5-C6-F7 178°; C10-C11-O12-H23 160°; O1 on C2 equatorial; C6 on C5 equatorial; O12 on C11 equatorial, 1.10
4: H13-O1-C2-C3 170°; C4-C5-C6-F7 -59°; C10-C11-O12-H23 -52°; O1 on C2 axial; C6 on C5 axial; O12 on C11 axial, 5.21
5: H13-O1-C2-C3 62°; C4-C5-C6-F7 -172°; C10-C11-O12-H23 50°; O1 on C2 axial; C6 on C5 axial; O12 on C11 axial, 6.21